Bond dissociation enthalpies (computed, isolated molecules, 298.15 K, from a machine-learned potential, ±2 kJ/mol):

**C=Cc1cccc(C(=O)NCC2CC2)c1**

bond: radicals formed; bond dissociation enthalpy (kJ/mol)
- C-H: C=Cc1cccc(C(=O)N[CH]C2CC2)c1 + hydrogen atom, [H]; 384.6
- C-N: C=Cc1cccc(C([NH])=O)c1 + [CH2]C1CC1; 385.0
- C-C: [CH2]NC(=O)c1cccc(C=C)c1 + [CH]1CC1; 385.5
- C-N: C=Cc1cccc([C]=O)c1 + [NH]CC1CC1; 403.1
- C-C: C=Cc1c[c]ccc1 + O=[C]NCC1CC1; 422.2
- C-H: C=[C]c1cccc(C(=O)NCC2CC2)c1 + hydrogen atom, [H]; 432.9
- N-H: C=Cc1cccc(C(=O)[N]CC2CC2)c1 + hydrogen atom, [H]; 443.6
- C-H: C=Cc1cccc(C(=O)NC[C]2CC2)c1 + hydrogen atom, [H]; 446.1
- C-H: C=Cc1cccc(C(=O)NCC2[CH]C2)c1 + hydrogen atom, [H]; 455.8
- C-H: [CH]=Cc1cccc(C(=O)NCC2CC2)c1 + hydrogen atom, [H]; 463.9
- C-H: C=Cc1[c]c(C(=O)NCC2CC2)ccc1 + hydrogen atom, [H]; 464.3
- C-H: C=Cc1cc[c]c(C(=O)NCC2CC2)c1 + hydrogen atom, [H]; 464.4
- C-H: C=Cc1[c]ccc(C(=O)NCC2CC2)c1 + hydrogen atom, [H]; 470.1
- C-H: C=Cc1c[c]cc(C(=O)NCC2CC2)c1 + hydrogen atom, [H]; 471.7
- C-C: vinyl radical, [CH]=C + O=C(NCC1CC1)c1c[c]ccc1; 485.5

**C=Cc1cccc(C(=O)NCC=O)c1**

- C-C: [CH2]NC(=O)c1cccc(C=C)c1 + formyl radical, [CH]=O; 324.5
- C-H: C=Cc1cccc(C(=O)N[CH]C=O)c1 + hydrogen atom, [H]; 332.9
- C-N: C=Cc1cccc(C([NH])=O)c1 + [CH2]C=O; 369.7
- C-H: C=Cc1cccc(C(=O)NC[C]=O)c1 + hydrogen atom, [H]; 383.9
- C-N: C=Cc1cccc([C]=O)c1 + [NH]CC=O; 407.6
- C-C: C=Cc1c[c]ccc1 + O=[C]NCC=O; 427.6
- C-H: C=[C]c1cccc(C(=O)NCC=O)c1 + hydrogen atom, [H]; 433.1
- N-H: C=Cc1cccc(C(=O)[N]CC=O)c1 + hydrogen atom, [H]; 454.6
- C-H: C=Cc1[c]c(C(=O)NCC=O)ccc1 + hydrogen atom, [H]; 462.5
- C-H: [CH]=Cc1cccc(C(=O)NCC=O)c1 + hydrogen atom, [H]; 464.2
- C-H: C=Cc1cc[c]c(C(=O)NCC=O)c1 + hydrogen atom, [H]; 466.2
- C-H: C=Cc1[c]ccc(C(=O)NCC=O)c1 + hydrogen atom, [H]; 470.1
- C-H: C=Cc1c[c]cc(C(=O)NCC=O)c1 + hydrogen atom, [H]; 472.2
- C-C: vinyl radical, [CH]=C + O=CCNC(=O)c1c[c]ccc1; 485.4

**C=Cc1cccc(C(=O)NCCC)c1**

- C-C: [CH2]NC(=O)c1cccc(C=C)c1 + ethyl radical, [CH2]C; 344.9
- C-C: [CH2]CNC(=O)c1cccc(C=C)c1 + methyl radical, [CH3]; 378.6
- C-H: C=Cc1cccc(C(=O)N[CH]CC)c1 + hydrogen atom, [H]; 389.1
- C-N: C=Cc1cccc(C([NH])=O)c1 + [CH2]CC; 396.2
- C-N: C=Cc1cccc([C]=O)c1 + CCC[NH]; 402.9
- C-H: C=Cc1cccc(C(=O)NC[CH]C)c1 + hydrogen atom, [H]; 415.3
- C-C: C=Cc1c[c]ccc1 + CCCN[C]=O; 422.5
- C-H: [CH2]CCNC(=O)c1cccc(C=C)c1 + hydrogen atom, [H]; 423.7
- C-H: C=[C]c1cccc(C(=O)NCCC)c1 + hydrogen atom, [H]; 432.9
- N-H: C=Cc1cccc(C(=O)[N]CCC)c1 + hydrogen atom, [H]; 443.6
- C-H: C=Cc1[c]c(C(=O)NCCC)ccc1 + hydrogen atom, [H]; 461.4
- C-H: [CH]=Cc1cccc(C(=O)NCCC)c1 + hydrogen atom, [H]; 463.8
- C-H: C=Cc1cc[c]c(C(=O)NCCC)c1 + hydrogen atom, [H]; 464.3
- C-H: C=Cc1[c]ccc(C(=O)NCCC)c1 + hydrogen atom, [H]; 470.0
- C-H: C=Cc1c[c]cc(C(=O)NCCC)c1 + hydrogen atom, [H]; 471.6
- C-C: vinyl radical, [CH]=C + CCCNC(=O)c1c[c]ccc1; 485.4

**C=Cc1cccc(C(=O)NCCO)c1**

- C-C: [CH2]NC(=O)c1cccc(C=C)c1 + [CH2]O; 342.7
- C-H: C=Cc1cccc(C(=O)NC[CH]O)c1 + hydrogen atom, [H]; 386.7
- C-H: C=Cc1cccc(C(=O)N[CH]CO)c1 + hydrogen atom, [H]; 389.4
- C-N: C=Cc1cccc([C]=O)c1 + [NH]CCO; 403.9
- C-N: C=Cc1cccc(C([NH])=O)c1 + [CH2]CO; 404.7
- C-O: [CH2]CNC(=O)c1cccc(C=C)c1 + hydroxyl radical, [OH]; 405.2
- C-C: C=Cc1c[c]ccc1 + O=[C]NCCO; 426.9
- C-H: C=[C]c1cccc(C(=O)NCCO)c1 + hydrogen atom, [H]; 432.9
- O-H: C=Cc1cccc(C(=O)NCC[O])c1 + hydrogen atom, [H]; 442.5
- N-H: C=Cc1cccc(C(=O)[N]CCO)c1 + hydrogen atom, [H]; 442.5
- C-H: C=Cc1[c]c(C(=O)NCCO)ccc1 + hydrogen atom, [H]; 461.7
- C-H: [CH]=Cc1cccc(C(=O)NCCO)c1 + hydrogen atom, [H]; 464.0
- C-H: C=Cc1cc[c]c(C(=O)NCCO)c1 + hydrogen atom, [H]; 464.6
- C-H: C=Cc1[c]ccc(C(=O)NCCO)c1 + hydrogen atom, [H]; 470.4
- C-H: C=Cc1c[c]cc(C(=O)NCCO)c1 + hydrogen atom, [H]; 472.5
- C-C: vinyl radical, [CH]=C + O=C(NCCO)c1c[c]ccc1; 486.3

**C=Cc1cccc(C(=O)NCCl)c1**

- C-Cl: [CH2]NC(=O)c1cccc(C=C)c1 + chlorine atom, [Cl]; 324.4
- C-N: C=Cc1cccc(C([NH])=O)c1 + [CH2]Cl; 389.1
- C-H: C=Cc1cccc(C(=O)N[CH]Cl)c1 + hydrogen atom, [H]; 394.7
- C-N: C=Cc1cccc([C]=O)c1 + [NH]CCl; 399.4
- C-C: C=Cc1c[c]ccc1 + O=[C]NCCl; 427.5
- C-H: C=[C]c1cccc(C(=O)NCCl)c1 + hydrogen atom, [H]; 432.0
- N-H: C=Cc1cccc(C(=O)[N]CCl)c1 + hydrogen atom, [H]; 454.0
- C-H: C=Cc1cc[c]c(C(=O)NCCl)c1 + hydrogen atom, [H]; 464.2
- C-H: C=Cc1[c]c(C(=O)NCCl)ccc1 + hydrogen atom, [H]; 464.4
- C-H: [CH]=Cc1cccc(C(=O)NCCl)c1 + hydrogen atom, [H]; 468.8
- C-H: C=Cc1[c]ccc(C(=O)NCCl)c1 + hydrogen atom, [H]; 470.6
- C-H: C=Cc1c[c]cc(C(=O)NCCl)c1 + hydrogen atom, [H]; 472.9
- C-C: vinyl radical, [CH]=C + O=C(NCCl)c1c[c]ccc1; 486.2

**C=Cc1cccc(C(=O)NCN)c1**

- C-N: [CH2]NC(=O)c1cccc(C=C)c1 + amino radical, [NH2]; 345.7
- C-N: C=Cc1cccc(C([NH])=O)c1 + [CH2]N; 380.6
- C-H: C=Cc1cccc(C(=O)N[CH]N)c1 + hydrogen atom, [H]; 389.8
- C-N: C=Cc1cccc([C]=O)c1 + [NH]CN; 404.2
- C-C: C=Cc1c[c]ccc1 + NCN[C]=O; 423.3
- N-H: C=Cc1cccc(C(=O)NC[NH])c1 + hydrogen atom, [H]; 426.2
- C-H: C=[C]c1cccc(C(=O)NCN)c1 + hydrogen atom, [H]; 433.0
- N-H: C=Cc1cccc(C(=O)[N]CN)c1 + hydrogen atom, [H]; 446.1
- C-H: C=Cc1[c]c(C(=O)NCN)ccc1 + hydrogen atom, [H]; 461.8
- C-H: C=Cc1cc[c]c(C(=O)NCN)c1 + hydrogen atom, [H]; 465.0
- C-H: [CH]=Cc1cccc(C(=O)NCN)c1 + hydrogen atom, [H]; 468.7
- C-H: C=Cc1[c]ccc(C(=O)NCN)c1 + hydrogen atom, [H]; 470.1
- C-H: C=Cc1c[c]cc(C(=O)NCN)c1 + hydrogen atom, [H]; 471.9
- C-C: vinyl radical, [CH]=C + NCNC(=O)c1c[c]ccc1; 485.7